## Electron affinities of radicals, computed (isolated molecules, 298.15 K, ±0.4 kcal/mol)

radical: anion; electron affinity (kcal/mol)
N#C[CH]C=CP: N#C[CH-]C=CP; 50.2
O=C(O)[CH]C=CP: O=C(O)[CH-]C=CP; 50.3
[NH]C(=O)C=CP: [NH-]C(=O)C=CP; 73.2
[O]B(O)C=CP: [O-]B(O)C=CP; 77.6
[O]C(=O)CC=CP: O=C([O-])CC=CP; 84.5